# Enthalpies of homolysis of Cc1ccc2c(c1)C([Si](C)(C)COCCCCO)C2 (calculated, gas phase, 298.15 K, ±3 kJ/mol)

bond: radicals formed; enthalpy of homolysis (kJ/mol)
C-H: Cc1c[c]c2c(c1)C([Si](C)(C)COCCCCO)C2 + hydrogen atom, [H]; 469
C-H: Cc1[c]cc2c(c1)C([Si](C)(C)COCCCCO)C2 + hydrogen atom, [H]; 469
C-H: Cc1[c]c2c(cc1)CC2[Si](C)(C)COCCCCO + hydrogen atom, [H]; 468
O-H: Cc1ccc2c(c1)C([Si](C)(C)COCCCC[O])C2 + hydrogen atom, [H]; 451
C-C: methyl radical, [CH3] + C[Si](C)(COCCCCO)C1Cc2cc[c]cc21; 428
C-H: [CH2][Si](C)(COCCCCO)C1Cc2ccc(C)cc21 + hydrogen atom, [H]; 423
C-H: Cc1ccc2c(c1)C([Si](C)(C)COCC[CH]CO)C2 + hydrogen atom, [H]; 414
C-H: Cc1ccc2c(c1)C([Si](C)(C)COC[CH]CCO)C2 + hydrogen atom, [H]; 412
C-O: [CH2]CCCOC[Si](C)(C)C1Cc2ccc(C)cc21 + hydroxyl radical, [OH]; 405
C-H: Cc1ccc2c(c1)C([Si](C)(C)CO[CH]CCCO)C2 + hydrogen atom, [H]; 402
C-H: Cc1ccc2c(c1)C([Si](C)(C)COCCC[CH]O)C2 + hydrogen atom, [H]; 395
C-C: [CH2]COC[Si](C)(C)C1Cc2ccc(C)cc21 + [CH2]CO; 391
C-Si: Cc1ccc2c(c1)C([Si](C)COCCCCO)C2 + methyl radical, [CH3]; 389
C-H: Cc1ccc2c(c1)C([Si](C)(C)COCCCCO)[CH]2 + hydrogen atom, [H]; 387
C-H: Cc1ccc2c(c1)C([Si](C)(C)[CH]OCCCCO)C2 + hydrogen atom, [H]; 382
C-C: [CH2]OC[Si](C)(C)C1Cc2ccc(C)cc21 + [CH2]CCO; 377
C-H: Cc1ccc2c(c1)[C]([Si](C)(C)COCCCCO)C2 + hydrogen atom, [H]; 375
C-C: [CH2]CCOC[Si](C)(C)C1Cc2ccc(C)cc21 + [CH2]O; 373
C-H: [CH2]c1ccc2c(c1)C([Si](C)(C)COCCCCO)C2 + hydrogen atom, [H]; 372
C-Si: Cc1ccc2c(c1)C([Si](C)C)C2 + [CH2]OCCCCO; 360
C-Si: Cc1ccc2c(c1)[CH]C2 + C[Si](C)COCCCCO; 359
C-O: [CH2][Si](C)(C)C1Cc2ccc(C)cc21 + [O]CCCCO; 343
C-O: Cc1ccc2c(c1)C([Si](C)(C)C[O])C2 + [CH2]CCCO; 335